**Computed binding of pairs of molecules (gas phase, best geometry found, against the relaxed molecules far apart, ±0.1 kcal/mol)**

| pair | binding energy (kcal/mol) |
| --- | --- |
| C/N=C(/C)SC with methyl formate (COC=O) | 6.1 |
| COC(C)=C=O with chloroform (ClC(Cl)Cl) | 5.0 |
| benzene (c1ccccc1) with hydrazine (NN) | 3.7 |
| COC/C=C/O with methanol (CO) | 6.2 |